Calculated positions (bohr) and forces (hartree/bohr, ±0.00018), distorted molecules. Atoms in the order of the SMILES, hydrogens last

[SiH3]c1cccc(/C=C/S)c1:

Energy above the relaxed shape: 0.0078 hartree

Positions:
Si1 5.041 -2.639 -3.126
C2 2.353 -1.983 -0.962
C3 1.654 -3.742 0.947
C4 -0.375 -3.240 2.507
C5 -1.756 -1.030 2.213
C6 -1.105 0.787 0.426
C7 -2.472 3.194 0.162
C8 -4.177 4.073 1.671
S9 -5.864 6.874 1.351
C10 0.927 0.270 -1.169
H11 7.249 -3.552 -1.681
H12 5.780 -0.182 -4.424
H13 4.314 -4.514 -5.090
H14 2.817 -5.443 1.119
H15 -0.858 -4.595 3.876
H16 -3.352 -0.643 3.447
H17 -1.905 4.241 -1.510
H18 -4.805 3.154 3.363
H19 -4.751 7.672 -0.810
H20 1.426 1.623 -2.508

Forces:
Si1 0.0034 0.0134 -0.0087
C2 -0.0137 0.0023 0.0111
C3 0.0189 0.0101 -0.0224
C4 0.0027 0.0088 -0.0130
C5 -0.0059 0.0029 0.0096
C6 -0.0014 -0.0023 0.0023
C7 0.0435 -0.0256 -0.0372
C8 -0.0376 0.0234 0.0285
S9 0.0010 0.0098 -0.0085
C10 0.0028 -0.0312 0.0203
H11 -0.0012 -0.0019 -0.0009
H12 -0.0041 -0.0124 0.0056
H13 0.0022 0.0018 0.0032
H14 -0.0086 0.0038 0.0039
H15 -0.0086 -0.0124 0.0174
H16 0.0025 -0.0041 -0.0010
H17 -0.0028 0.0033 0.0012
H18 0.0016 -0.0085 0.0055
H19 -0.0036 -0.0023 0.0063
H20 0.0090 0.0212 -0.0231

Bond to hydrogen, length, relaxed length, force on H away from its neighbour:
Si1–H11 2.792 2.789 -0.0008
Si1–H12 2.875 2.790 -0.0142
Si1–H13 2.811 2.791 -0.0040
C3–H14 2.068 2.047 -0.0076
C4–H15 1.986 2.042 0.0225
C5–H16 2.054 2.044 -0.0033
C7–H17 2.053 2.050 -0.0001
C8–H18 2.025 2.046 0.0080
S9–H19 2.558 2.528 -0.0076
C10–H20 1.968 2.048 0.0326

CC(=O)C[C@@H](O)[N+](=O)[O-]:

Energy above the relaxed shape: 0.0088 hartree

Positions:
C1 2.556 2.583 -2.546
C2 1.784 0.758 -0.522
O3 2.843 0.665 1.512
C4 -0.508 -0.915 -1.234
C5 -1.643 -2.141 1.180
O6 -0.063 -3.435 2.750
N7 -2.975 0.033 2.595
O8 -4.595 1.151 1.376
O9 -2.346 0.494 4.747
H10 1.092 4.024 -2.731
H11 2.701 1.625 -4.364
H12 4.338 3.469 -2.054
H13 -1.795 -0.012 -2.289
H14 0.360 -2.540 -2.283
H15 -3.200 -3.367 0.639
H16 1.334 -2.315 3.131

Forces:
C1 0.0031 0.0004 -0.0002
C2 -0.0126 0.0055 -0.0086
O3 -0.0040 -0.0052 -0.0037
C4 0.0776 -0.0571 0.0616
C5 -0.0087 0.0071 -0.0102
O6 0.0013 0.0038 -0.0067
N7 -0.0003 -0.0014 0.0012
O8 0.0003 0.0002 0.0002
O9 -0.0002 0.0004 0.0001
H10 -0.0001 -0.0004 0.0004
H11 0.0000 0.0001 0.0002
H12 0.0004 0.0006 -0.0004
H13 -0.0471 0.0329 -0.0381
H14 -0.0097 0.0138 0.0026
H15 -0.0002 -0.0005 0.0016
H16 0.0002 -0.0001 0.0003

Bond to hydrogen, length, relaxed length, force on H away from its neighbour:
C1–H10 2.063 2.063 -0.0002
C1–H11 2.060 2.060 -0.0002
C1–H12 2.050 2.050 0.0005
C4–H13 1.893 2.057 0.0689
C4–H14 2.120 2.064 -0.0158
C5–H15 2.054 2.054 0.0000
O6–H16 1.831 1.831 0.0002

CP(C)/C=C/C[N+](=O)[O-]:

Energy above the relaxed shape: 0.0109 hartree

Positions:
C1 -0.967 -4.979 -1.256
P2 -2.541 -2.746 0.965
C3 -4.151 -0.741 -1.390
C4 0.219 -0.771 1.684
C5 0.396 1.699 1.265
C6 2.672 3.228 2.167
N7 4.067 4.383 -0.106
O8 2.757 5.777 -1.526
O9 6.183 3.738 -0.529
H10 -2.438 -6.260 -1.989
H11 0.024 -4.023 -2.761
H12 0.337 -6.000 -0.157
H13 -5.105 0.817 -0.464
H14 -2.982 -0.031 -2.873
H15 -5.693 -1.889 -2.233
H16 1.723 -1.734 2.670
H17 -0.984 2.835 0.272
H18 4.028 1.955 2.995
H19 2.262 4.779 3.264

Forces:
C1 -0.0276 0.0106 0.0003
P2 0.0089 0.0068 -0.0143
C3 -0.0234 -0.0146 0.0091
C4 -0.0140 -0.0070 -0.0035
C5 0.0167 0.0252 0.0035
C6 0.0095 -0.0394 -0.0434
N7 -0.0583 0.0113 -0.0208
O8 0.0196 -0.0167 0.0265
O9 0.0292 -0.0051 -0.0005
H10 0.0089 0.0044 0.0012
H11 0.0000 0.0031 -0.0054
H12 0.0174 -0.0183 0.0115
H13 0.0003 0.0041 0.0026
H14 0.0116 0.0033 -0.0090
H15 0.0103 0.0048 0.0038
H16 0.0041 -0.0011 0.0029
H17 -0.0043 -0.0051 0.0000
H18 0.0050 0.0018 0.0068
H19 -0.0139 0.0320 0.0285

Bond to hydrogen, length, relaxed length, force on H away from its neighbour:
C1–H10 2.084 2.058 -0.0094
C1–H11 2.040 2.059 0.0054
C1–H12 1.988 2.059 0.0272
C3–H13 2.048 2.058 0.0042
C3–H14 2.017 2.061 0.0145
C3–H15 2.099 2.059 -0.0117
C4–H16 2.040 2.055 0.0049
C5–H17 2.045 2.044 0.0001
C6–H18 2.036 2.049 0.0050
C6–H19 1.943 2.059 0.0446

c1ccc(-c2cc([C@@H]3CO3)no2)cc1:

Energy above the relaxed shape: 0.2919 hartree

Positions:
C1 -2.213 -7.066 1.572
C2 -3.517 -6.474 -0.122
C3 -2.820 -4.003 -1.122
C4 -1.228 -2.485 0.331
C5 -0.761 0.443 -0.426
C6 1.041 2.209 0.124
C7 0.556 4.257 -1.511
C8 1.560 6.508 -1.268
C9 4.364 7.024 -1.123
O10 2.607 7.618 1.011
N11 -1.276 3.749 -3.023
O12 -2.207 1.157 -2.675
C13 -0.031 -3.391 1.997
C14 -0.264 -5.643 3.213
H15 -2.460 -9.107 2.145
H16 -4.914 -7.227 -1.434
H17 -3.882 -2.906 -2.719
H18 2.158 2.178 1.764
H19 0.716 8.320 -2.682
H20 5.159 8.485 -1.848
H21 5.519 5.266 -0.757
H22 1.249 -2.525 3.321
H23 0.330 -6.377 4.802

Forces:
C1 0.1879 -0.1703 0.3063
C2 -0.1378 0.1635 -0.2801
C3 -0.0484 0.0505 -0.0171
C4 -0.1383 0.1638 -0.2541
C5 -0.0214 -0.0629 -0.0466
C6 -0.0340 -0.0332 0.0056
C7 -0.0602 -0.1326 0.0198
C8 0.0714 0.2305 -0.0565
C9 -0.0663 -0.1268 0.0809
O10 0.0067 -0.0277 -0.0253
N11 -0.0412 -0.0085 -0.0471
O12 0.0680 0.0428 0.0684
C13 0.1963 -0.0948 0.3017
C14 -0.1246 -0.0241 -0.1763
H15 0.0024 0.0181 0.0069
H16 0.0040 -0.0231 0.0195
H17 0.0191 -0.0322 0.0286
H18 0.0163 0.0001 0.0132
H19 0.0122 -0.0615 0.0435
H20 0.0469 0.0920 -0.0506
H21 -0.0098 0.0262 -0.0027
H22 0.0111 0.0403 -0.0128
H23 0.0399 -0.0301 0.0747

Bond to hydrogen, length, relaxed length, force on H away from its neighbour:
C1–H15 2.134 2.042 -0.0157
C2–H16 2.059 2.043 -0.0067
C3–H17 2.209 2.041 -0.0458
C6–H18 1.985 2.030 0.0201
C8–H19 2.448 2.046 -0.0748
C9–H20 1.814 2.044 0.1148
C9–H21 2.135 2.045 -0.0273
C13–H22 2.035 2.043 0.0158
C14–H23 1.848 2.041 0.0890

CS(=O)(=O)[C@@H]1CC[C@@H](CO)C1=O:

Energy above the relaxed shape: 0.0862 hartree

Positions:
C1 1.697 -5.909 0.699
S2 3.119 -2.733 1.406
O3 5.603 -2.922 0.937
O4 2.127 -2.112 3.767
C5 1.645 -0.807 -0.732
C6 2.796 1.917 -0.479
C7 0.516 3.844 -1.089
C8 -1.512 2.371 0.311
C9 -4.154 3.163 -0.565
O10 -6.277 2.030 0.751
C11 -1.232 -0.327 -0.406
O12 -2.697 -1.951 -0.432
H13 2.329 -6.442 -1.110
H14 -0.372 -5.653 0.713
H15 2.311 -7.123 1.976
H16 1.857 -1.514 -2.789
H17 3.538 2.145 1.279
H18 4.455 1.988 -1.886
H19 0.324 3.842 -2.880
H20 0.850 5.634 -0.130
H21 -1.489 2.539 2.485
H22 -4.507 2.927 -2.543
H23 -4.487 5.216 -0.110
H24 -6.028 0.190 0.498

Forces:
C1 -0.0330 0.0928 -0.0418
S2 -0.1507 -0.0851 -0.0092
O3 0.1495 0.0034 -0.0260
O4 -0.0106 0.0266 0.0547
C5 -0.0059 0.0386 -0.0650
C6 0.0037 -0.0074 -0.0895
C7 0.0523 -0.0439 0.1633
C8 -0.0583 0.0192 0.0016
C9 -0.0349 0.0378 0.0365
O10 0.0257 -0.0291 -0.0082
C11 0.0949 0.0295 0.0367
O12 -0.0718 -0.0556 -0.0103
H13 0.0066 -0.0066 -0.0240
H14 0.0112 -0.0034 0.0015
H15 0.0279 -0.0525 0.0637
H16 0.0036 0.0059 0.0335
H17 0.0174 0.0118 0.0529
H18 -0.0256 0.0070 0.0220
H19 -0.0217 0.0106 -0.1273
H20 0.0006 0.0018 -0.0120
H21 0.0076 -0.0037 -0.0334
H22 0.0086 -0.0037 -0.0162
H23 0.0100 -0.0171 -0.0091
H24 -0.0070 0.0232 0.0055

Bond to hydrogen, length, relaxed length, force on H away from its neighbour:
C1–H13 1.989 2.052 0.0257
C1–H14 2.085 2.052 -0.0115
C1–H15 1.866 2.056 0.0869
C5–H16 2.185 2.061 -0.0331
C6–H17 1.922 2.059 0.0565
C6–H18 2.176 2.052 -0.0335
C7–H19 1.801 2.065 0.1289
C7–H20 2.058 2.054 -0.0039
C8–H21 2.181 2.073 -0.0335
C9–H22 2.023 2.072 0.0148
C9–H23 2.129 2.057 -0.0200
O10–H24 1.874 1.818 -0.0245

CSC(=O)C(=O)C(C)(C)C:

Energy above the relaxed shape: 0.0060 hartree

Positions:
C1 -3.646 5.864 -3.249
S2 -1.089 5.480 -1.042
C3 -1.106 2.154 -0.998
O4 -2.542 0.855 -2.209
C5 0.956 1.104 0.786
O6 2.264 2.639 1.857
C7 1.238 -1.735 1.099
C8 3.371 -2.243 2.965
C9 -1.240 -2.838 2.120
C10 1.877 -2.917 -1.469
H11 -5.367 5.042 -2.493
H12 -3.910 8.089 -3.544
H13 -3.182 4.963 -5.034
H14 2.969 -1.411 4.803
H15 3.594 -4.277 3.197
H16 5.151 -1.458 2.296
H17 -2.785 -2.592 0.790
H18 -1.753 -1.961 3.913
H19 -0.977 -4.853 2.456
H20 0.369 -2.629 -2.831
H21 3.623 -2.126 -2.226
H22 2.157 -4.941 -1.214

Forces:
C1 -0.0049 0.0471 -0.0061
S2 -0.0002 0.0012 -0.0002
C3 0.0001 -0.0001 0.0000
O4 -0.0002 0.0001 -0.0002
C5 -0.0005 -0.0005 -0.0005
O6 0.0003 0.0005 0.0004
C7 -0.0002 0.0002 0.0000
C8 0.0002 -0.0001 -0.0001
C9 0.0001 0.0001 0.0000
C10 0.0006 0.0005 0.0003
H11 -0.0006 0.0017 0.0000
H12 0.0060 -0.0520 0.0068
H13 -0.0001 0.0019 -0.0003
H14 -0.0001 0.0001 0.0001
H15 0.0000 -0.0001 0.0000
H16 0.0000 0.0000 0.0000
H17 0.0000 0.0001 0.0000
H18 0.0000 0.0000 0.0001
H19 0.0000 -0.0002 0.0000
H20 -0.0005 -0.0001 -0.0003
H21 -0.0001 -0.0001 0.0001
H22 0.0000 -0.0003 0.0000

Bond to hydrogen, length, relaxed length, force on H away from its neighbour:
C1–H11 2.052 2.052 -0.0002
C1–H12 2.260 2.054 -0.0528
C1–H13 2.053 2.053 -0.0006
C8–H14 2.057 2.057 0.0001
C8–H15 2.059 2.059 0.0001
C8–H16 2.057 2.057 0.0000
C9–H17 2.053 2.053 0.0000
C9–H18 2.061 2.061 0.0001
C9–H19 2.060 2.060 0.0002
C10–H20 2.052 2.052 0.0006
C10–H21 2.061 2.061 -0.0002
C10–H22 2.059 2.059 0.0003